Reaction enthalpies from bond strengths, computed (isolated molecules, 298.15 K, bond dissociation enthalpies in kJ/mol, ±3 kJ/mol)

CSCNS(=O)(=O)c1cccc(CN)c1 + methane (C) -> ethane (CC) + NCc1cccc(S(=O)(=O)NCS)c1; broken C-S in CSCNS(=O)(=O)c1cccc(CN)c1 316.5, C-H in methane (C) 438.0; formed C-C in ethane (CC) 376.5, S-H in NCc1cccc(S(=O)(=O)NCS)c1 367.4; ΔH 754.5 - 743.9 = 10.6 kJ/mol